Calculated forces (nN, ±0.014) and positions (pm), distorted molecules. Atoms in the order of the SMILES, hydrogens last

**C=C[C@H](Cc1ccccc1)N/C=C/CN**

Energy above the relaxed shape: 277 zJ

{"atoms": ["C", "C", "C", "C", "C", "C", "C", "C", "C", "C", "N", "C", "C", "C", "N", "H", "H", "H", "H", "H", "H", "H", "H", "H", "H", "H", "H", "H", "H", "H", "H", "H", "H"],
 "forces": [[2.423, 0.636, 9.783], [-2.99, -0.147, -4.067], [1.487, -1.759, 1.887], [2.462, 0.247, 0.558], [4.391, -0.376, 3.759], [-7.004, 4.907, 6.562], [1.035, -2.635, -6.867], [0.241, -0.066, -2.078], [-5.293, 2.611, 4.481], [2.779, -1.038, -1.282], [1.403, 0.02, -0.727], [-0.009, 0.189, -0.618], [-2.937, 2.275, 2.984], [1.403, -2.657, 0.964], [-6.142, -1.403, -2.269], [0.451, -1.066, -3.64], [-2.435, 0.905, -3.49], [0.594, -0.041, 0.849], [-1.433, 0.688, -0.44], [0.174, 0.151, 0.363], [-2.404, 0.315, -1.448], [1.927, -1.179, -1.312], [-0.538, -0.106, -0.714], [-0.288, 0.237, 0.507], [5.117, -2.547, -1.824], [-2.168, 0.72, -0.314], [0.838, -0.856, -1.229], [0.304, 0.926, 0.112], [1.356, -1.721, -2.112], [0.111, 0.79, 0.089], [-0.167, 0.477, 1.234], [-0.209, 0.475, 0.343], [5.522, 1.026, -0.043]],
 "positions": [[-186.8, 117.6, 297.6], [-83.2, 38.3, 273.8], [-72.1, -11.4, 130.6], [-87.0, -167.5, 124.8], [-68.1, -223.9, -15.7], [-162.7, -216.1, -111.0], [-150.0, -254.8, -233.8], [-31.4, -315.8, -275.4], [72.9, -325.4, -187.8], [52.7, -281.0, -53.1], [60.9, 21.4, 86.6], [94.5, 155.1, 64.9], [176.0, 205.2, -31.3], [204.2, 355.0, -41.2], [165.5, 407.5, -167.5], [-200.9, 153.8, 409.4], [-261.1, 153.9, 238.4], [-11.9, 2.6, 344.0], [-144.6, 33.7, 66.4], [-184.6, -197.7, 162.7], [-1.0, -204.3, 192.2], [-259.6, -166.7, -74.7], [-230.7, -240.9, -302.1], [-18.8, -351.4, -377.9], [160.1, -370.2, -206.4], [143.4, -296.6, 11.5], [83.7, -35.0, 8.3], [45.6, 216.4, 138.8], [211.0, 143.5, -106.8], [312.5, 362.2, -31.4], [156.5, 403.9, 41.4], [193.5, 502.3, -185.1], [53.7, 397.7, -174.1]]}

**COC[C@H](CO)COC(F)(F)F**

Energy above the relaxed shape: 250 zJ

{"atoms": ["C", "O", "C", "C", "C", "O", "C", "O", "C", "F", "F", "F", "H", "H", "H", "H", "H", "H", "H", "H", "H", "H", "H"],
 "forces": [[12.6, -1.581, 3.003], [-2.528, 4.395, 0.898], [-0.58, -4.382, 3.667], [-0.359, -1.686, -4.294], [-5.932, 7.335, 7.62], [0.534, 0.852, -2.368], [-3.896, -2.015, 0.111], [-0.595, 3.561, -1.282], [4.857, -0.233, -0.958], [-1.694, -0.712, 1.337], [-0.034, -0.649, -0.249], [-0.897, 0.727, -0.188], [-1.459, -0.246, -0.937], [-8.29, 0.67, -1.09], [-1.233, -1.633, -0.806], [2.566, 3.98, -2.005], [-0.997, -0.27, -0.076], [1.067, -0.6, 1.209], [2.056, -6.247, -4.255], [3.759, -0.323, -0.886], [-0.155, -0.742, 0.127], [0.995, 0.432, 1.702], [0.214, -0.633, -0.282]],
 "positions": [[-141.6, 173.0, 190.3], [-88.5, 50.1, 126.2], [-110.3, 65.6, -14.9], [-51.9, -58.6, -71.1], [-120.0, -188.3, -24.1], [-90.8, -220.7, 116.9], [101.4, -71.0, -59.0], [155.4, 32.7, -131.5], [283.8, 49.0, -124.7], [327.1, 155.1, -196.5], [349.6, -55.9, -177.6], [334.1, 58.6, -0.2], [-107.1, 163.4, 296.0], [-237.5, 187.1, 180.8], [-81.4, 264.8, 162.0], [-64.9, 152.0, -42.4], [-215.2, 74.2, -37.4], [-80.5, -50.3, -180.5], [-97.4, -264.7, -81.1], [-238.6, -173.3, -23.8], [-89.6, -132.5, 157.8], [124.9, -68.8, 44.0], [132.9, -165.5, -100.0]]}